## Computed geometry of CO[C@@H]1CCC[C@@H]2OC[C@@H](C(C)(C)C)[C@@H]21, C13H24O2 (gas phase, Å, at the energy minimum)

39
C13H24O2
H 2.1481 1.5503 1.2868
H -1.7235 -1.9771 0.4219
H 0.3108 -1.5008 2.4983
H 0.1240 2.7976 2.1695
C -1.3955 -0.9365 -2.8788
C -0.3399 0.1202 -2.5141
C 1.8573 0.6962 1.8979
H 3.5224 1.0355 -1.9309
H 0.3938 2.0255 3.7341
H -1.1870 1.9183 2.9639
C 2.6992 0.4069 -2.2591
C -0.1130 1.9206 2.7739
H -1.0755 -1.4931 -3.7608
O 1.7301 0.4316 -1.2371
H 0.0279 1.4446 0.1218
O -2.3612 -0.1584 -0.3092
H 2.2395 -0.1986 1.4080
H -0.9643 -2.7706 -1.7894
H -2.3241 -0.4336 -3.1415
H 0.5345 -1.3992 0.4188
H 2.3377 0.7851 2.8739
H 3.0692 -0.6099 -2.4248
H -1.0789 -0.6292 3.1501
C -0.0722 -0.6925 -0.1474
H -0.8190 1.0059 -2.0956
C -0.0102 -0.5608 2.9480
H 0.4989 -0.4680 3.9083
C -0.3410 0.5845 0.6835
H 1.0281 -1.3888 -1.8525
C -1.4808 -1.2723 -0.3837
C 0.3402 0.6406 2.0679
C 0.6318 -0.4320 -1.4819
C -1.6568 -1.9273 -1.7348
H 0.1973 0.4349 -3.4085
H -2.2544 0.2787 1.7016
H -2.6623 -2.3396 -1.8126
H 2.3144 0.7971 -3.2044
H -2.2679 1.6593 0.5937
C -1.8776 0.6552 0.7450

Rotational constants (GHz): 0.812, 0.529, 0.380